Computed bond strengths (gas phase, 298.15 K, machine-learned potential, ±2 kJ/mol)

**C1CC2CCNC2N1**

bond,radicals formed,bond dissociation enthalpy (kJ/mol)
C-H,[CH]1CC2CCNC2N1 + [H] (hydrogen atom),382.1
C-H,C1CC2CCN[C]2N1 + [H] (hydrogen atom),387.6
N-H,C1CC2CCNC2[N]1 + [H] (hydrogen atom),399.1
C-H,[CH]1CNC2NCCC12 + [H] (hydrogen atom),413.0
C-H,C1C[C]2CCNC2N1 + [H] (hydrogen atom),418.0

**c1nn[nH]c1CC1NCCc2cnnnc21**

bond,radicals formed,bond dissociation enthalpy (kJ/mol)
C-C,[CH2]c1cnn[nH]1 + [CH]1NCCc2cnnnc21,247.2
C-H,c1nn[nH]c1C[C]1NCCc2cnnnc21 + [H] (hydrogen atom),311.6
C-H,[CH]1CNC(Cc2cnn[nH]2)c2nnncc21 + [H] (hydrogen atom),361.6
C-H,[CH](c1cnn[nH]1)C1NCCc2cnnnc21 + [H] (hydrogen atom),375.6
C-H,[CH]1Cc2cnnnc2C(Cc2cnn[nH]2)N1 + [H] (hydrogen atom),390.0
N-H,c1nn[nH]c1CC1[N]CCc2cnnnc21 + [H] (hydrogen atom),400.9
N-H,C1=C(CC2NCCc3cnnnc32)[N]N=N1 + [H] (hydrogen atom),441.0
C-H,[c]1nnnc2c1CCNC2Cc1cnn[nH]1 + [H] (hydrogen atom),448.9
C-C,[c]1cnn[nH]1 + [CH2]C1NCCc2cnnnc21,487.5
C-H,[c]1nn[nH]c1CC1NCCc2cnnnc21 + [H] (hydrogen atom),499.0